Enthalpies of isomers, calculated (isolated molecules, 298.15 K)

C5H13N3O (±0.8 kJ/mol):

isomer: ΔH relative to the lowest isomer listed (kJ/mol)
NN[C@H]1C[C@@](N)(CO)C1: 8
NN[C@H]1C[C@](N)(CO)C1: 0

C8H14O3 (±0.9 kJ/mol):

O=C(O)[C@@H]1CCCC[C@@H]1CO: 8
O=C(O)[C@@H]1CCCC[C@H]1CO: 0

C14H18BrNOS2 (±1.2 kJ/mol):

CO[C@@H]1CS[C@]2(Cc3cccc(Br)c3N(C)C)S[C@H]12: 2
CO[C@@H]1CS[C@@]2(Cc3cccc(Br)c3N(C)C)S[C@@H]12: 0

C4H6FNO2S (±0.8 kJ/mol):

O=C(CCF)O/N=C/S: 12
O=C(CCF)O/N=C\S: 0

C4H4N2O2 (±0.8 kJ/mol):

N#CCC(=O)/N=C/O: 13
N#CCC(=O)/N=C\O: 0

C4H6BBrO2 (±1.5 kJ/mol):

C#C[C@@H](Br)CB(O)O: 74
OB(O)[C@@H]1C=C(Br)C1: 52
C=C(Br)/C=C/B(O)O: 0

C9H12N2O (±0.9 kJ/mol):

c1n[nH]c2c1C[C@@H]1CCO[C@@H]1C2: 5
c1n[nH]c2c1C[C@@H]1CCO[C@H]1C2: 0

C8H14N2O2 (±2 kJ/mol):

CC(=O)[C@@H]1C[C@@H]2N[C@@H](NO)C[C@@H]21: 260
COCC/N=C(\CCC#N)OC: 168
COC(=O)NN[C@H]1C[C@@H]2C[C@@H]2C1: 164
Cc1ncn(CCO)c1CCO: 62
CC(=O)/C=C/N(C)CNC(C)=O: 46
CC(C)(C)N[C@@H](CC#N)C(=O)O: 0